Bond dissociation enthalpy by substituent, computed (isolated molecules, 298.15 K, machine-learned potential, ±0.5 kcal/mol)

{"substituent": "H", "molecule": "CCc1ccc(Cl)cc1", "product": "C[CH]c1ccc(Cl)cc1 + [H]", "bond_dissociation_enthalpy_kcal_per_mol": 87.2}
{"substituent": "phenyl", "molecule": "Clc1ccc(CCc2ccccc2)cc1", "product": "Clc1ccc([CH]Cc2ccccc2)cc1 + [H]", "bond_dissociation_enthalpy_kcal_per_mol": 88.9}
{"substituent": "acetamido", "molecule": "CC(=O)NCCc1ccc(Cl)cc1", "product": "CC(=O)NC[CH]c1ccc(Cl)cc1 + [H]", "bond_dissociation_enthalpy_kcal_per_mol": 89.0}
{"substituent": "carboxy", "molecule": "O=C(O)CCc1ccc(Cl)cc1", "product": "O=C(O)C[CH]c1ccc(Cl)cc1 + [H]", "bond_dissociation_enthalpy_kcal_per_mol": 88.3}
{"substituent": "aminomethyl", "molecule": "NCCCc1ccc(Cl)cc1", "product": "NCC[CH]c1ccc(Cl)cc1 + [H]", "bond_dissociation_enthalpy_kcal_per_mol": 88.0}

{"substituent": "H", "molecule": "COCNCC(=O)O", "product": "COCN[CH]C(=O)O + [H]", "bond_dissociation_enthalpy_kcal_per_mol": 80.2}
{"substituent": "cyanomethyl", "molecule": "COCNC(CC#N)C(=O)O", "product": "COCN[C](CC#N)C(=O)O + [H]", "bond_dissociation_enthalpy_kcal_per_mol": 80.6}
{"substituent": "aminomethyl", "molecule": "COCNC(CN)C(=O)O", "product": "COCN[C](CN)C(=O)O + [H]", "bond_dissociation_enthalpy_kcal_per_mol": 80.8}
{"substituent": "4-cyanophenyl", "molecule": "COCNC(C(=O)O)c1ccc(C#N)cc1", "product": "COCN[C](C(=O)O)c1ccc(C#N)cc1 + [H]", "bond_dissociation_enthalpy_kcal_per_mol": 76.9}
{"substituent": "2-furyl", "molecule": "COCNC(C(=O)O)c1ccco1", "product": "COCN[C](C(=O)O)c1ccco1 + [H]", "bond_dissociation_enthalpy_kcal_per_mol": 76.1}

{"substituent": "H", "molecule": "C=C(C)C(=O)CCC=O", "product": "C=C(C)C(=O)[CH]CC=O + [H]", "bond_dissociation_enthalpy_kcal_per_mol": 93.4}
{"substituent": "4-pyridyl", "molecule": "C=C(C)C(=O)CCC(=O)c1ccncc1", "product": "C=C(C)C(=O)[CH]CC(=O)c1ccncc1 + [H]", "bond_dissociation_enthalpy_kcal_per_mol": 93.4}
{"substituent": "4-methoxyphenyl", "molecule": "C=C(C)C(=O)CCC(=O)c1ccc(OC)cc1", "product": "C=C(C)C(=O)[CH]CC(=O)c1ccc(OC)cc1 + [H]", "bond_dissociation_enthalpy_kcal_per_mol": 92.6}
{"substituent": "4-aminophenyl", "molecule": "C=C(C)C(=O)CCC(=O)c1ccc(N)cc1", "product": "C=C(C)C(=O)[CH]CC(=O)c1ccc(N)cc1 + [H]", "bond_dissociation_enthalpy_kcal_per_mol": 92.6}
{"substituent": "chloro", "molecule": "C=C(C)C(=O)CCC(=O)Cl", "product": "C=C(C)C(=O)[CH]CC(=O)Cl + [H]", "bond_dissociation_enthalpy_kcal_per_mol": 94.1}